A relaxed molecule: calculated positions (Å); atoms in the order of the SMILES, hydrogens last

C[S@@](=O)c1cccc(CC=O)c1

22
C[S@@](=O)c1cccc(CC=O)c1
C -0.813 2.681 2.176
S 0.728 1.752 2.127
O 0.606 0.694 3.156
C 0.425 0.975 0.540
C 0.603 1.687 -0.640
C 0.374 1.045 -1.852
C -0.010 -0.292 -1.871
C -0.175 -1.005 -0.684
C -0.533 -2.468 -0.728
C 0.700 -3.285 -1.037
O 0.811 -4.000 -2.001
C 0.053 -0.361 0.531
H -0.818 3.232 3.113
H -1.636 1.969 2.143
H -0.851 3.365 1.331
H 0.921 2.722 -0.618
H 0.504 1.582 -2.780
H -0.174 -0.791 -2.817
H -1.281 -2.675 -1.491
H -0.916 -2.783 0.243
H 1.530 -3.170 -0.317
H -0.050 -0.876 1.478

Double bonds: S2=O3, C10=O11
Aromatic bonds: C4:C5, C4:C12, C5:C6, C6:C7, C7:C8, C8:C12